**Computed bonds broken and formed (gas phase, 298.15 K, bond dissociation enthalpies in kJ/mol, ±2 kJ/mol)**

C=C(C)C1CSCS1 + CCl -> CC1CSCS1 + C=C(C)Cl: ΔH -6.5 kJ/mol
  broken: C-C in C=C(C)C1CSCS1 378.8, C-Cl in CCl 349.7
  formed: C-C in CC1CSCS1 341.7, C-Cl in C=C(C)Cl 393.3

COC(=O)C1CSCS1 + OO -> OC1CSCS1 + COC(=O)O: ΔH -289.4 kJ/mol
  broken: C-C in COC(=O)C1CSCS1 347.1, O-O in OO 209.5
  formed: C-O in OC1CSCS1 377.7, C-O in COC(=O)O 468.3

C[Si](C)(C)C1CSCS1 + Cl -> C[Si](C)(C)C1CSC(Cl)S1 + [H][H]: ΔH 64.6 kJ/mol
  broken: C-H in C[Si](C)(C)C1CSCS1 362.0, Cl-H in Cl 431.1
  formed: C-Cl in C[Si](C)(C)C1CSC(Cl)S1 293.1, H-H in [H][H] 435.4